**Reaction thermochemistry (computed, gas phase, 298.15 K, from a machine-learned potential, ±0.6 kcal/mol)**

reaction: type; heat of reaction (kcal/mol); Gibbs energy of reaction (kcal/mol)
- CC(C)(C#N)CC(F)(F)F + methane, C -> ethane, CC + CC(C#N)CC(F)(F)F: exchange of groups with methane; 3.5; 2.1
- CC(C)(C#N)CC(F)(F)F + chlorine, ClCl -> CC(C#N)(CCl)CC(F)(F)F + hydrogen chloride, Cl: chlorination of a saturated carbon; -26.3; -25.5
- CC(C)(C#N)CC1CC1 + water, O -> CC(C)(CC1CC1)C(N)=O: addition of water to the C≡N bond; -16.3; -4.8
- CC(C)(C#N)CC1CC1 + chlorine, ClCl -> CC(C)(C#N)CC1(Cl)CC1 + hydrogen chloride, Cl: chlorination of a saturated carbon; -28.2; -26.9
- CC(C)(C#N)CC=O + water, O -> CC(C)(C#N)CC(O)O: hydration of the carbonyl group; -7.8; 3.8
- CC(C)(C#N)CC=O + chlorine, ClCl -> CC(C#N)(CCl)CC=O + hydrogen chloride, Cl: chlorination of a saturated carbon; -27.1; -26.6
- CC(C)(C#N)CCN + chlorine, ClCl -> CC(C)(C#N)C(Cl)CN + hydrogen chloride, Cl: chlorination of a saturated carbon; -30.1; -29.0
- CC(C)(C#N)CCN + methane, C -> CCC(C)(C)C#N + methylamine, CN: exchange of groups with methane; 4.1; 2.3
- CC(C)(C#N)CCO + chlorine, ClCl -> CC(C)(C#N)C(Cl)CO + hydrogen chloride, Cl: chlorination of a saturated carbon; -29.5; -28.9
- CC(C)(C#N)CCO + water, O -> CC(C)(CCO)C(N)=O: addition of water to the C≡N bond; -18.2; -6.1
- CC(C)(C#N)CF + methane, C -> CC(C)(C)C#N + fluoromethane, CF: exchange of groups with methane; 4.2; 3.7
- CC(C)(C#N)CF + chlorine, ClCl -> CC(C)(C#N)C(F)Cl + hydrogen chloride, Cl: chlorination of a saturated carbon; -29.0; -28.3
- CC(C)(C#N)CN + chlorine, ClCl -> CC(C)(C#N)C(N)Cl + hydrogen chloride, Cl: chlorination of a saturated carbon; -33.3; -32.5
- CC(C)(C#N)CN + methane, C -> CC(C)(C)C#N + methylamine, CN: exchange of groups with methane; 5.1; 3.8
- CC(C)(C#N)CO + chlorine, ClCl -> CC(C#N)(CO)CCl + hydrogen chloride, Cl: chlorination of a saturated carbon; -26.7; -26.1
- CC(C)(C#N)CO + chlorine, ClCl -> CC(C)(C#N)C(O)Cl + hydrogen chloride, Cl: chlorination of a saturated carbon; -30.8; -30.1
- CC(C)(C#N)CS(C)(=O)=O + methane, C -> ethane, CC + CC(C#N)CS(C)(=O)=O: exchange of groups with methane; 3.5; 2.0
- CC(C)(C#N)CS(C)(=O)=O + water, O -> CC(C)(CS(C)(=O)=O)C(N)=O: addition of water to the C≡N bond; -20.3; -8.4
- CC(C)(C#N)Cc1ccccc1 + nitric acid, O[N+](=O)[O-] -> CC(C)(C#N)Cc1cccc([N+](=O)[O-])c1 + water, O: nitration of the aromatic ring with nitric acid; -30.7; -29.1
- CC(C)(C#N)Cc1ccccc1 + water, O -> CC(C)(Cc1ccccc1)C(N)=O: addition of water to the C≡N bond; -17.1; -5.4
- neopentane, CC(C)(C)C + methane, C -> ethane, CC + isobutane, CC(C)C: exchange of groups with methane; 5.5; 3.4
- neopentane, CC(C)(C)C + chlorine, ClCl -> CC(C)(C)CCl + hydrogen chloride, Cl: chlorination of a saturated carbon; -28.7; -29.7
- CC(C)(C)C(=O)O + methylamine, CN -> CNC(=O)C(C)(C)C + water, O: condensation of the acid with methylamine; -5.7; -5.0
- CC(C)(C)C(=O)O -> isobutane, CC(C)C + carbon dioxide, O=C=O: loss of carbon dioxide; -5.5; -15.7